Bond dissociation enthalpies of CS(=O)(=O)c1cc(O)nnn1, computed (isolated molecules, 298.15 K, machine-learned potential, ±0.5 kcal/mol)

bond,radicals formed,bond dissociation enthalpy (kcal/mol)
C-S,C[S](=O)=O + Oc1c[c]nnn1,74.9
C-S,methyl radical ([CH3]) + O=[S](=O)c1cc(O)nnn1,75.0
O-H,CS(=O)(=O)c1cc([O])nnn1 + hydrogen atom ([H]),96.9
C-H,[CH2]S(=O)(=O)c1cc(O)nnn1 + hydrogen atom ([H]),104.9
C-H,CS(=O)(=O)c1[c]c(O)nnn1 + hydrogen atom ([H]),115.9
C-O,CS(=O)(=O)c1c[c]nnn1 + hydroxyl radical ([OH]),116.6